Acidities of Nc1c[nH]c(O)c1 (computed, gas phase, 298.15 K, from a machine-learned potential, ±0.019 eV)

| ion formed | atom | deprotonation enthalpy (eV) |
| --- | --- | --- |
| Nc1c[nH]c([O-])c1 | O | 15.115 |
| Nc1c[n-]c(O)c1 | N | 15.325 |
| [NH-]c1c[nH]c(O)c1 | N | 16.472 |